**Conformers, calculated (gas phase, atoms numbered as in the SMILES, hydrogens last, machine-learned potential, ±0.1 kcal/mol)**

N[C@@H]1C(=O)N[C@@H]1c1ccc([N+](=O)[O-])cc1:

conformer,shape,energy above the lowest (kcal/mol)
1,H16-N1-C2-C3 -80°; N5-C6-C7-C8 -19°; C9-C10-N11-O12 -2°,0.00
2,H16-N1-C2-C3 -164°; N5-C6-C7-C8 150°; C9-C10-N11-O12 -1°,1.07

N[C@@H]1C(=O)N[C@H]1c1ccc([N+](=O)[O-])cc1:

conformer,shape,energy above the lowest (kcal/mol)
1,H16-N1-C2-C3 -86°; N5-C6-C7-C8 21°; C9-C10-N11-O12 -179°,0.00
2,H16-N1-C2-C3 53°; N5-C6-C7-C8 -155°; C9-C10-N11-O12 -1°,1.53

N[C@@H]1CNC1=O:

conformer,shape,energy above the lowest (kcal/mol)
1,H7-N1-C2-C3 60°,0.00
2,H7-N1-C2-C3 -101°,0.69
3,H7-N1-C2-C3 48°,1.78